Conformers (computed, isolated molecules, atoms numbered as in the SMILES, hydrogens last, machine-learned potential, ±0.004 eV):

COc1ccc([C@@H]2C(=O)NC(=O)[C@H]2Br)cc1

conformer: shape | ΔE (eV)
- 1: C1-O2-C3-C4 0°; C5-C6-C7-C8 -117° | 0.000
- 2: C1-O2-C3-C4 -1°; C5-C6-C7-C8 60° | 0.005

CC(=O)C/C=C/C(=O)CCO

- 1: C1-C2-C4-C5 170°; C2-C4-C5-C6 -131°; C5-C6-C7-O8 179°; C6-C7-C9-C10 -176°; C7-C9-C10-O11 -64°; hydrogen bond O11-H···O8 2.14 Å | 0.000
- 2: C1-C2-C4-C5 96°; C2-C4-C5-C6 -115°; C5-C6-C7-O8 180°; C6-C7-C9-C10 -178°; C7-C9-C10-O11 -64°; hydrogen bond O11-H···O8 2.16 Å | 0.030
- 3: C1-C2-C4-C5 -112°; C2-C4-C5-C6 122°; C5-C6-C7-O8 -179°; C6-C7-C9-C10 176°; C7-C9-C10-O11 64°; hydrogen bond O11-H···O8 2.15 Å | 0.031
- 4: C1-C2-C4-C5 88°; C2-C4-C5-C6 -117°; C5-C6-C7-O8 -3°; C6-C7-C9-C10 -178°; C7-C9-C10-O11 -63°; hydrogen bond O11-H···O8 2.16 Å | 0.058

N#CC[C@@H](S)Br

- 1: C2-C3-C4-S5 -60°; C3-C4-S5-H10 57° | 0.000
- 2: C2-C3-C4-S5 64°; C3-C4-S5-H10 -62° | 0.025
- 3: C2-C3-C4-S5 62°; C3-C4-S5-H10 59° | 0.036
- 4: C2-C3-C4-S5 172°; C3-C4-S5-H10 61° | 0.040
- 5: C2-C3-C4-S5 66°; C3-C4-S5-H10 -176° | 0.051

C=C[C@@H](N)OC/C=C\C=O

- 1: C1-C2-C3-N4 112°; C2-C3-N4-H15 -72°; C2-C3-O5-C6 175°; C3-O5-C6-C7 -71°; O5-C6-C7-C8 115° | 0.000
- 2: C1-C2-C3-N4 127°; C2-C3-N4-H15 58°; C2-C3-O5-C6 74°; C3-O5-C6-C7 180°; O5-C6-C7-C8 2° | 0.003
- 3: C1-C2-C3-N4 17°; C2-C3-N4-H15 61°; C2-C3-O5-C6 79°; C3-O5-C6-C7 174°; O5-C6-C7-C8 -178° | 0.006
- 4: C1-C2-C3-N4 18°; C2-C3-N4-H15 66°; C2-C3-O5-C6 168°; C3-O5-C6-C7 -73°; O5-C6-C7-C8 144° | 0.007
- 5: C1-C2-C3-N4 126°; C2-C3-N4-H15 175°; C2-C3-O5-C6 72°; C3-O5-C6-C7 75°; O5-C6-C7-C8 -167° | 0.011

O=C(/C=C/O)Cc1ccc(F)cc1

- 1: O1-C2-C3-C4 2°; C3-C4-O5-H16 1°; O1-C2-C6-C7 114°; C2-C6-C7-C8 119° | 0.000
- 2: O1-C2-C3-C4 3°; C3-C4-O5-H16 1°; O1-C2-C6-C7 121°; C2-C6-C7-C8 120° | 0.001
- 3: O1-C2-C3-C4 -177°; C3-C4-O5-H16 0°; O1-C2-C6-C7 97°; C2-C6-C7-C8 126° | 0.006
- 4: O1-C2-C3-C4 -1°; C3-C4-O5-H16 180°; O1-C2-C6-C7 -111°; C2-C6-C7-C8 65° | 0.029

CC(=O)C(=O)C(=O)C1CCC1

- 1: C1-C2-C4-O5 38°; C2-C4-C6-O7 50°; C4-C6-C8-C9 177° | 0.000
- 2: C1-C2-C4-O5 33°; C2-C4-C6-O7 54°; C4-C6-C8-C9 74° | 0.000
- 3: C1-C2-C4-O5 -35°; C2-C4-C6-O7 -51°; C4-C6-C8-C9 -176° | 0.005
- 4: C1-C2-C4-O5 45°; C2-C4-C6-O7 40°; C4-C6-C8-C9 176° | 0.030
- 5: C1-C2-C4-O5 -25°; C2-C4-C6-O7 -67°; C4-C6-C8-C9 63° | 0.062